# Conformers of O=C(O)Cc1nccc(-c2cccs2)n1 (computed, isolated molecules, atoms numbered as in the SMILES, hydrogens last, ±0.1 kcal/mol)

{"conformer": "1", "shape": "O1-C2-O3-H16 176°; O1-C2-C4-C5 -149°; C2-C4-C5-N6 140°; C8-C9-C10-C11 -2°; hydrogen bond O3-H···N15 1.81 Å", "relative_energy_kcal_per_mol": 0.00}
{"conformer": "2", "shape": "O1-C2-O3-H16 175°; O1-C2-C4-C5 -147°; C2-C4-C5-N6 -43°; C8-C9-C10-C11 179°; hydrogen bond O3-H···N6 1.80 Å", "relative_energy_kcal_per_mol": 0.07}
{"conformer": "3", "shape": "O1-C2-O3-H16 0°; O1-C2-C4-C5 0°; C2-C4-C5-N6 92°; C8-C9-C10-C11 -176°", "relative_energy_kcal_per_mol": 0.92}
{"conformer": "4", "shape": "O1-C2-O3-H16 0°; O1-C2-C4-C5 -4°; C2-C4-C5-N6 -89°; C8-C9-C10-C11 179°", "relative_energy_kcal_per_mol": 0.92}